**Calculated reaction thermochemistry (gas phase, 298.15 K, from a machine-learned potential, ±0.7 kcal/mol)**

| reaction | heat of reaction (kcal/mol) | ΔG (kcal/mol) |
| --- | --- | --- |
| CC(=O)NCC(C)(C)C(=O)O + ClCl → CC(=O)NC(Cl)C(C)(C)C(=O)O + Cl | -28.4 | -27.8 |
| CC(=O)NCC(C)(C)C(C)(C)C + C → CC + CC(C)(C)C(C)(C)CNC=O | 8.8 | 8.5 |
| CC(=O)NCC(C)(C)C(N)=O + C → CC(=O)NCC(C)C + CC(N)=O | 7.0 | 1.8 |
| CC(=O)NCC(C)(C)C=O + ClCl → CC(=O)NC(Cl)C(C)(C)C=O + Cl | -29.1 | -28.4 |
| CC(=O)NCC(C)(C)Cc1ccccc1 + ClCl → CC(=O)NCC(C)(C)Cc1ccc(Cl)cc1 + Cl | -29.4 | -28.4 |
| CC(=O)NCC(C)(C)F + ClCl → CC(C)(F)CNC(=O)CCl + Cl | -26.8 | -25.5 |
| CC(=O)NCC(C)(C)N + O → CC(=O)O + CC(C)(N)CN | 7.1 | 6.1 |
| CC(=O)NCC(C)(C)N(C)C + ClCl → CC(=O)NC(Cl)C(C)(C)N(C)C + Cl | -28.2 | -27.5 |
| CC(=O)NCC(C)(C)NC(C)=O + ClCl → CC(=O)NC(C)(C)CNC(=O)CCl + Cl | -26.7 | -25.4 |
| CC(=O)NCC(C)(C)O + O → CC(=O)O + CC(C)(O)CN | 5.7 | 4.3 |
| CC(=O)NCC(C)(C)OC(C)=O + O → CC(=O)NCC(C)(C)O + CC(=O)O | 1.5 | -0.1 |
| CC(=O)NCC(C)(C)S + O → CC(=O)O + CC(C)(S)CN | 6.7 | 5.6 |